Calculated proton affinities (isolated molecules, 298.15 K, machine-learned potential, ±0.02 eV):

Nc1ccc(N)cc1:

| ion formed | atom | proton affinity (eV) |
| --- | --- | --- |
| Nc1ccc([NH3+])cc1 | N | 9.424 |

Nc1ccc(O)cc1:

| ion formed | atom | proton affinity (eV) |
| --- | --- | --- |
| [NH3+]c1ccc(O)cc1 | N | 9.228 |
| Nc1ccc([OH2+])cc1 | O | 8.022 |

Nc1ccc(OC(F)(F)F)cc1:

| ion formed | atom | proton affinity (eV) |
| --- | --- | --- |
| [NH3+]c1ccc(OC(F)(F)F)cc1 | N | 8.953 |
| Nc1ccc([OH+]C(F)(F)F)cc1 | O | 7.456 |

Nc1ccc(P(=O)(O)O)cc1:

| ion formed | atom | proton affinity (eV) |
| --- | --- | --- |
| Nc1ccc(P(O)(O)=[OH+])cc1 | O | 9.397 |
| [NH3+]c1ccc(P(=O)(O)O)cc1 | N | 8.906 |
| Nc1ccc(P(=O)(O)[OH2+])cc1 | O | 8.054 |

O=C(O)Cc1ccc(O)cc1:

| ion formed | atom | proton affinity (eV) |
| --- | --- | --- |
| OC(=[OH+])Cc1ccc(O)cc1 | O | 8.664 |
| O=C(O)Cc1ccc([OH2+])cc1 | O | 7.773 |

O=C(O)c1ccc(C(F)(F)F)cc1:

| ion formed | atom | proton affinity (eV) |
| --- | --- | --- |
| OC(=[OH+])c1ccc(C(F)(F)F)cc1 | O | 8.235 |

O=C(O)c1ccc(C2CC2)cc1:

| ion formed | atom | proton affinity (eV) |
| --- | --- | --- |
| OC(=[OH+])c1ccc(C2CC2)cc1 | O | 8.791 |

O=C(O)c1ccc(C2CCC2)cc1:

| ion formed | atom | proton affinity (eV) |
| --- | --- | --- |
| OC(=[OH+])c1ccc(C2CCC2)cc1 | O | 8.755 |

O=C(O)c1ccc(O)cc1:

| ion formed | atom | proton affinity (eV) |
| --- | --- | --- |
| OC(=[OH+])c1ccc(O)cc1 | O | 8.726 |
| O=C(O)c1ccc([OH2+])cc1 | O | 7.466 |

O=C(O)c1ccc(OP(=O)(O)O)cc1:

| ion formed | atom | proton affinity (eV) |
| --- | --- | --- |
| O=C(O)c1ccc(OP(O)(O)=[OH+])cc1 | O | 8.703 |
| O=P(O)(O)Oc1ccc(C(O)=[OH+])cc1 | O | 8.642 |
| O=C(O)c1ccc([OH+]P(=O)(O)O)cc1 | O | 7.466 |
| O=C(O)c1ccc(OP(=O)(O)[OH2+])cc1 | O | 7.260 |

O=C(O)c1ccc(S)cc1:

| ion formed | atom | proton affinity (eV) |
| --- | --- | --- |
| OC(=[OH+])c1ccc(S)cc1 | O | 8.663 |
| O=C(O)c1ccc([SH2+])cc1 | S | 7.970 |

O=C(O)c1ccc([N+](=O)[O-])cc1:

| ion formed | atom | proton affinity (eV) |
| --- | --- | --- |
| O=[N+]([O-])c1ccc(C(O)=[OH+])cc1 | O | 8.086 |